**Conformers of COC(=O)Nc1nc([C@@H](Br)C(=O)OCC(=O)[C@H]2CS2)nn1C(N)=O (computed, isolated molecules, atoms numbered as in the SMILES, hydrogens last, ±0.4 kJ/mol)**

conformer: shape, relative energy (kJ/mol)
- 1: C1-O2-C3-O4 0°; O2-C3-N5-C6 1°; C3-N5-C6-N7 -3°; N7-C8-C9-Br10 64°; C8-C9-C11-O12 103°; hydrogen bond N5-H···O24 1.96 Å; hydrogen bond N23-H···O16 2.12 Å, 0.0
- 2: C1-O2-C3-O4 0°; O2-C3-N5-C6 180°; C3-N5-C6-N7 3°; N7-C8-C9-Br10 177°; C8-C9-C11-O12 -42°; hydrogen bond N5-H···O24 1.96 Å, 11.5
- 3: C1-O2-C3-O4 0°; O2-C3-N5-C6 180°; C3-N5-C6-N7 3°; N7-C8-C9-Br10 76°; C8-C9-C11-O12 -107°; hydrogen bond N5-H···O24 1.98 Å; hydrogen bond N23-H···O16 2.24 Å, 11.9
- 4: C1-O2-C3-O4 0°; O2-C3-N5-C6 180°; C3-N5-C6-N7 0°; N7-C8-C9-Br10 70°; C8-C9-C11-O12 94°; hydrogen bond N5-H···O24 1.94 Å; hydrogen bond N23-H···O16 2.16 Å, 12.4
- 5: C1-O2-C3-O4 -1°; O2-C3-N5-C6 -1°; C3-N5-C6-N7 3°; N7-C8-C9-Br10 -76°; C8-C9-C11-O12 -124°; hydrogen bond N5-H···O24 1.95 Å, 23.5